**Tautomeric equilibria, computed (isolated molecules, 298.15 K, from a machine-learned potential, ±4 kJ/mol)**

tautomer A: tautomer B, ΔH (A to B) (kJ/mol), ΔG (A to B) (kJ/mol)
O=C(Nc1cocn1)c1ccncc1: OC(=Nc1cocn1)c1ccncc1, 22, 24
O=C(Nc1csc(COC2CCCC2)c1)Nc1nccs1: O=C(N=c1[nH]ccs1)Nc1csc(COC2CCCC2)c1, 14, 14
O=C(Nc1csc(COC2CCCC2)c1)Nc1nccs1: OC(=Nc1nccs1)Nc1csc(COC2CCCC2)c1, 27, 29
O=C(Nc1csc(COC2CCCC2)c1)Nc1nccs1: OC(=Nc1csc(COC2CCCC2)c1)Nc1nccs1, 65, 66
O=C(Nc1csc(COC2CCCC2)c1)Nc1nccs1: OC(=Nc1csc(COC2CCCC2)c1)N=c1[nH]ccs1, 74, 78
O=C(Nc1n[nH]c(CS)n1)c1ncccc1B(O)O: O=C(N=C1N=NC(CS)=N1)C1NC=CC=C1B(O)O, 309, 306
O=C(Nc1n[nH]c(CS)n1)c1ncccc1B(O)O: OB(O)c1cccnc1C(O)=Nc1nc(CS)n[nH]1, 43, 44
O=C(Nc1n[nH]c(CS)n1)c1ncccc1B(O)O: O=C(Nc1nnc(CS)[nH]1)c1ncccc1B(O)O, 18, 19
O=C(Nc1nc(B(O)O)c[nH]1)N1CCC2C(CO)CCCC2C1: O=C(Nc1ncc(B(O)O)[nH]1)N1CCC2C(CO)CCCC2C1, 3, 0
O=C(Nc1nc(B(O)O)c[nH]1)N1CCC2C(CO)CCCC2C1: OCC1CCCC2CN(C(O)=Nc3nc(B(O)O)c[nH]3)CCC12, 25, 28
O=C(Nc1nc(B(O)O)c[nH]1)N1CCC2C(CO)CCCC2C1: O=C(N=c1[nH]cc(B(O)O)[nH]1)N1CCC2C(CO)CCCC2C1, 14, 15
O=C(Nc1nc(B(O)O)c[nH]1)N1CCC2C(CO)CCCC2C1: OCC1CCCC2CN(C(O)=Nc3ncc(B(O)O)[nH]3)CCC12, 24, 25
O=C(Nc1ncc2nonc2n1)NC1CC(CB(O)O)SCS1: O=C(N=c1ncc2no[nH]c-2n1)NC1CC(CB(O)O)SCS1, 179, 176
O=C(Nc1ncc2nonc2n1)NC1CC(CB(O)O)SCS1: OB(O)CC1CC(N=C(O)N=c2ncc3nonc3[nH]2)SCS1, 135, 136
O=C(Nc1ncc2nonc2n1)NC1CC(CB(O)O)SCS1: O=C(N=c1ncc2nonc2[nH]1)NC1CC(CB(O)O)SCS1, 56, 56
O=C(Nc1ncc[nH]1)Nc1cccc2ccccc12: OC(=Nc1cccc2ccccc12)N=c1[nH]cc[nH]1, 62, 64
O=C(Nc1ncc[nH]1)Nc1cccc2ccccc12: OC(=Nc1cccc2ccccc12)Nc1ncc[nH]1, 51, 51
O=C(Nc1ncc[nH]1)Nc1cccc2ccccc12: OC(=Nc1ncc[nH]1)Nc1cccc2ccccc12, 24, 26
O=C(Nc1ncc[nH]1)Nc1cccc2ccccc12: O=C(N=c1[nH]cc[nH]1)Nc1cccc2ccccc12, 6, 8
O=C(Nc1nccnc1NC1CCc2[nH]cnc21)c1ncsn1: O=C(N=c1[nH]ccnc1NC1CCc2nc[nH]c21)c1ncsn1, 8, 10
O=C(Nc1nccnc1NC1CCc2[nH]cnc21)c1ncsn1: O=C(N=C1N=CC=NC1=NC1CCc2[nH]cnc21)C1N=CSN1, 275, 273
O=C(Nc1nccnc1NC1CCc2[nH]cnc21)c1ncsn1: O=C(N=c1[nH]cc[nH]c1=NC1CCc2nc[nH]c21)c1ncsn1, 67, 71
O=C(Nc1nccnc1NC1CCc2[nH]cnc21)c1ncsn1: OC(=Nc1nccnc1NC1CCc2nc[nH]c21)c1ncsn1, 10, 12
O=C(Nc1nccnn1)c1cccnc1: O=C(N=c1nccn[nH]1)c1cccnc1, 5, 8
O=C(Nc1nccnn1)c1cccnc1: O=C(N=c1nncc[nH]1)c1cccnc1, 39, 42
O=C(Nc1nccnn1)c1cccnc1: OC(=Nc1nccnn1)c1cccnc1, 7, 10